# Bonds broken and formed, computed (gas phase, 298.15 K, bond dissociation enthalpies in kJ/mol, ±2 kJ/mol)

CC(=O)CCSC(=O)Cc1ccco1 + Br (hydrogen bromide) → BrCc1ccco1 + CC(=O)CCSC=O
Broken: C-C in CC(=O)CCSC(=O)Cc1ccco1 280.7, Br-H in Br (hydrogen bromide) 364.7
Formed: C-Br in BrCc1ccco1 227.9, C-H in CC(=O)CCSC=O 371.2
ΔH = 645.4 - 599.1 = 46.3 kJ/mol

CC(=O)NCSC(=O)CC1CO1 + ClCl (chlorine) → CC(=O)NC(Cl)SC(=O)CC1CO1 + Cl (hydrogen chloride)
Broken: C-H in CC(=O)NCSC(=O)CC1CO1 385.6, Cl-Cl in ClCl (chlorine) 242.0
Formed: C-Cl in CC(=O)NC(Cl)SC(=O)CC1CO1 302.3, H-Cl in Cl (hydrogen chloride) 431.1
ΔH = 627.6 - 733.4 = -105.8 kJ/mol

CC(=O)NCSC(=O)C[N+](=O)[O-] + Cl (hydrogen chloride) → O=[N+]([O-])CCl + CC(=O)NCSC=O
Broken: C-C in CC(=O)NCSC(=O)C[N+](=O)[O-] 329.9, Cl-H in Cl (hydrogen chloride) 431.1
Formed: C-Cl in O=[N+]([O-])CCl 322.9, C-H in CC(=O)NCSC=O 361.1
ΔH = 761.0 - 684.0 = 77.0 kJ/mol

CC(=O)NCSC(=O)Cc1ccc(Cl)cc1 + O (water) → CC(=O)O (acetic acid) + NCSC(=O)Cc1ccc(Cl)cc1
Broken: C-N in CC(=O)NCSC(=O)Cc1ccc(Cl)cc1 410.6, O-H in O (water) 496.4
Formed: C-O in CC(=O)O (acetic acid) 457.5, N-H in NCSC(=O)Cc1ccc(Cl)cc1 429.5
ΔH = 907.0 - 887.0 = 20.0 kJ/mol